Geometry, calculated (gas phase, Å, at the energy minimum)

**CP(C)c1c(C(F)F)cc(/C=N/[C@@H]2CCCCO2)c2cnncc12, C17H20F2N3OP**

Rotational constants (GHz): 0.375, 0.110, 0.090

44
CP(C)c1c(C(F)F)cc(/C=N/[C@@H]2CCCCO2)c2cnncc12
C 1.162 5.494 -0.952
P 0.111 4.819 0.392
C 1.114 5.115 1.903
C 0.216 2.992 0.115
C -0.978 2.335 -0.170
C -2.257 3.116 -0.363
F -2.219 3.742 -1.574
F -3.330 2.287 -0.388
C -1.037 0.941 -0.343
C 0.084 0.152 -0.232
C -0.022 -1.309 -0.415
N -1.161 -1.873 -0.385
C -1.233 -3.296 -0.570
C -1.870 -3.934 0.657
C -1.968 -5.444 0.471
C -0.607 -6.013 0.090
C -0.052 -5.255 -1.102
O 0.037 -3.863 -0.828
C 1.327 0.785 0.028
C 2.558 0.081 0.163
N 3.724 0.637 0.367
N 3.802 1.996 0.438
C 2.705 2.704 0.361
C 1.391 2.184 0.181
H 1.196 6.577 -0.832
H 0.674 5.279 -1.902
H 2.179 5.110 -0.981
H 2.175 4.889 1.838
H 1.001 6.171 2.147
H 0.681 4.541 2.722
H -2.429 3.873 0.396
H -1.982 0.466 -0.560
H 0.885 -1.880 -0.590
H -1.878 -3.466 -1.444
H -2.848 -3.485 0.823
H -1.239 -3.695 1.516
H -2.346 -5.914 1.379
H -2.686 -5.663 -0.324
H -0.678 -7.074 -0.155
H 0.088 -5.910 0.926
H 0.956 -5.574 -1.353
H -0.693 -5.411 -1.979
H 2.582 -0.998 0.109
H 2.864 3.768 0.422

**CP(C)c1c([C@@H](O)C(F)(F)F)c[nH]c1C/C=N/O, C10H14F3N2O2P**

Rotational constants (GHz): 0.558, 0.230, 0.192

32
CP(C)c1c([C@@H](O)C(F)(F)F)c[nH]c1C/C=N/O
C 0.949 -0.068 -2.551
P 1.805 -0.299 -0.946
C 1.995 -2.123 -0.891
C 0.504 0.034 0.269
C 0.604 1.067 1.265
C 1.670 2.110 1.422
O 2.987 1.647 1.284
C 1.437 3.284 0.470
F 2.341 4.245 0.655
F 0.229 3.827 0.664
F 1.506 2.912 -0.816
C -0.514 0.993 2.053
N -1.292 -0.027 1.583
C -0.695 -0.619 0.507
C -1.375 -1.774 -0.162
C -2.822 -1.473 -0.392
N -3.692 -2.044 0.341
O -4.981 -1.604 0.013
H 1.634 -0.334 -3.356
H 0.689 0.983 -2.656
H 0.046 -0.670 -2.644
H 2.320 -2.410 0.108
H 2.780 -2.404 -1.594
H 1.091 -2.675 -1.143
H 1.593 2.543 2.421
H 3.032 1.120 0.471
H -0.819 1.595 2.891
H -2.178 -0.312 1.963
H -1.297 -2.678 0.444
H -0.892 -1.967 -1.117
H -3.118 -0.744 -1.142
H -5.538 -2.133 0.588

**CP(C)c1c(Cl)cc(O)c(O)c1[C@@H](N)C(F)F, C10H13ClF2NO2P**

Rotational constants (GHz): 0.465, 0.332, 0.222

30
CP(C)c1c(Cl)cc(O)c(O)c1[C@@H](N)C(F)F
C -0.912 0.261 -3.233
P 0.144 -0.557 -1.976
C -0.237 -2.331 -2.243
C -0.665 -0.163 -0.366
C -1.994 -0.430 -0.023
Cl -3.130 -1.126 -1.146
C -2.523 -0.163 1.236
C -1.710 0.387 2.202
O -2.195 0.651 3.433
C -0.371 0.678 1.913
O 0.316 1.203 2.957
C 0.152 0.424 0.645
C 1.613 0.754 0.377
N 2.064 1.917 1.155
C 2.497 -0.430 0.718
F 2.415 -0.751 2.030
F 3.799 -0.099 0.477
H -0.493 0.022 -4.211
H -1.954 -0.044 -3.203
H -0.847 1.340 -3.097
H 0.251 -2.627 -3.172
H 0.204 -2.913 -1.434
H -1.298 -2.556 -2.306
H -3.556 -0.384 1.459
H -1.467 1.032 3.941
H 1.165 1.550 2.595
H 1.750 0.902 -0.694
H 3.070 2.002 1.078
H 1.661 2.758 0.764
H 2.252 -1.308 0.123

**CP(C)c1c(Cl)cc(OC(F)(F)F)c2cncnc12, C11H9ClF3N2OP**

Rotational constants (GHz): 0.478, 0.220, 0.161

28
CP(C)c1c(Cl)cc(OC(F)(F)F)c2cncnc12
C 2.180 2.732 0.426
P 2.444 1.323 -0.721
C 3.498 0.227 0.309
C 0.811 0.460 -0.628
C 0.137 0.161 -1.794
Cl 0.781 0.569 -3.347
C -1.118 -0.496 -1.851
C -1.717 -0.867 -0.686
O -2.932 -1.512 -0.577
C -3.633 -1.841 -1.688
F -3.968 -0.775 -2.407
F -4.733 -2.442 -1.286
F -2.960 -2.670 -2.481
C -1.096 -0.600 0.558
C -1.666 -0.961 1.797
N -1.082 -0.710 2.946
C 0.114 -0.077 2.863
N 0.747 0.308 1.782
C 0.155 0.056 0.582
H 3.112 3.297 0.462
H 1.900 2.417 1.427
H 1.412 3.386 0.014
H 3.585 -0.744 -0.177
H 3.117 0.103 1.319
H 4.493 0.672 0.341
H -1.558 -0.681 -2.816
H -2.623 -1.466 1.825
H 0.598 0.131 3.808